Computed positions (Å), molecules relaxed and distorted. Atoms in the order of the SMILES, hydrogens last

N#CC[C@H](Br)OC(F)(F)F:

1.077 eV higher:
atom x y z
N1 -0.905 -1.581 2.415
C2 -0.396 -1.597 1.378
C3 0.226 -1.603 0.053
C4 0.198 -0.330 -0.638
Br5 0.691 -0.426 -2.468
O6 0.656 0.713 0.066
C7 0.072 1.939 0.081
F8 -1.141 1.897 0.628
F9 0.838 2.732 0.793
F10 -0.066 2.446 -1.140
H11 1.298 -1.761 0.153
H12 -0.188 -2.415 -0.538
H13 -1.070 -0.057 -0.762

Relaxed:
atom x y z
N1 -0.905 -1.581 2.415
C2 -0.396 -1.597 1.378
C3 0.226 -1.603 0.053
C4 -0.013 -0.285 -0.659
Br5 0.691 -0.426 -2.468
O6 0.656 0.713 0.066
C7 0.072 1.939 0.081
F8 -1.141 1.897 0.628
F9 0.838 2.732 0.793
F10 -0.066 2.446 -1.140
H11 1.298 -1.761 0.153
H12 -0.188 -2.415 -0.538
H13 -1.070 -0.057 -0.762

O=C1OC[C@H](c2cccs2)[C@H]1B(O)O:

Relaxed:
atom x y z
O1 -1.262 1.139 -3.224
C2 -1.129 0.452 -2.244
O3 -1.899 -0.628 -2.019
C4 -1.587 -1.194 -0.733
C5 -0.173 -0.713 -0.392
C6 0.083 -0.652 1.080
C7 -0.651 -0.018 2.048
C8 -0.103 -0.172 3.350
C9 1.037 -0.926 3.347
S10 1.445 -1.436 1.769
C11 -0.123 0.629 -1.133
B12 1.283 1.146 -1.664
O13 1.383 1.889 -2.788
O14 2.386 0.821 -0.941
H15 -2.317 -0.828 -0.011
H16 -1.671 -2.274 -0.819
H17 0.547 -1.393 -0.850
H18 -1.551 0.544 1.842
H19 -0.535 0.252 4.243
H20 1.655 -1.200 4.185
H21 -0.529 1.418 -0.486
H22 0.524 1.959 -3.229
H23 3.186 1.183 -1.329

0.616 eV higher:
atom x y z
O1 -1.266 1.118 -3.234
C2 -1.112 0.492 -2.286
O3 -1.906 -0.660 -2.003
C4 -1.581 -1.221 -0.744
C5 -0.139 -0.684 -0.430
C6 0.098 -0.615 1.092
C7 -0.600 -0.020 2.014
C8 -0.103 -0.144 3.337
C9 1.062 -0.907 3.350
S10 1.477 -1.422 1.754
C11 -0.135 0.620 -1.133
B12 1.320 1.154 -1.663
O13 1.398 1.908 -2.817
O14 2.391 0.832 -0.922
H15 -2.336 -0.837 -0.034
H16 -1.681 -2.318 -0.814
H17 0.547 -1.376 -0.868
H18 -1.547 0.558 1.869
H19 -0.512 0.239 4.237
H20 1.678 -1.184 4.204
H21 -0.531 1.448 -0.514
H22 0.531 1.974 -3.238
H23 3.189 1.174 -1.321

CC#C/C=C\C(=O)Cc1ccc(F)cc1:

Relaxed:
atom x y z
C1 0.776 -1.565 2.847
C2 1.071 -0.304 2.179
C3 1.292 0.735 1.601
C4 1.688 1.938 0.959
C5 0.979 2.718 0.121
C6 -0.411 2.566 -0.362
O7 -0.855 3.422 -1.108
C8 -1.264 1.381 0.026
C9 -0.903 0.125 -0.736
C10 -0.305 0.177 -1.992
C11 0.004 -0.989 -2.687
C12 -0.305 -2.204 -2.110
F13 -0.007 -3.335 -2.772
C14 -0.914 -2.297 -0.871
C15 -1.205 -1.123 -0.191
H16 1.691 -2.120 3.040
H17 0.277 -1.387 3.799
H18 0.126 -2.180 2.227
H19 2.701 2.254 1.181
H20 1.459 3.603 -0.275
H21 -2.295 1.665 -0.191
H22 -1.172 1.189 1.095
H23 -0.077 1.132 -2.444
H24 0.476 -0.960 -3.658
H25 -1.146 -3.268 -0.459
H26 -1.676 -1.176 0.782

5.406 eV higher:
atom x y z
C1 0.791 -1.456 2.802
C2 1.090 -0.243 2.297
C3 1.217 0.705 1.590
C4 1.604 1.974 0.910
C5 1.031 2.800 0.166
C6 -0.410 2.513 -0.444
O7 -0.704 3.516 -1.155
C8 -1.401 1.229 -0.064
C9 -1.076 0.221 -0.691
C10 -0.274 0.238 -1.965
C11 0.020 -0.973 -2.615
C12 -0.350 -2.183 -2.145
F13 -0.110 -3.296 -2.833
C14 -1.061 -2.266 -0.815
C15 -1.218 -1.106 -0.155
H16 1.716 -2.224 3.089
H17 0.312 -1.356 3.772
H18 0.151 -2.129 2.237
H19 2.663 2.312 1.294
H20 1.448 3.579 -0.149
H21 -2.259 1.824 -0.231
H22 -1.204 1.205 1.088
H23 0.095 1.158 -2.293
H24 0.449 -0.893 -3.663
H25 -1.212 -3.220 -0.481
H26 -1.672 -1.168 0.848

O=C(O)CC(=O)[C@H](O)CC(=O)O:

1.194 eV higher:
atom x y z
O1 -1.026 0.281 1.992
C2 -1.714 -0.636 1.543
O3 -2.128 -1.700 2.288
C4 -2.118 -0.826 0.073
C5 -1.356 0.155 -0.844
O6 -1.820 1.069 -1.379
C7 0.123 -0.155 -0.917
O8 0.443 -1.308 -0.261
C9 0.861 1.048 -0.439
C10 2.410 0.880 -0.546
O11 2.914 -0.196 -0.974
O12 3.130 1.900 -0.398
H13 -1.743 -1.512 3.112
H14 -3.262 -0.502 -0.034
H15 -2.001 -1.784 -0.206
H16 0.351 -0.281 -2.044
H17 1.437 -1.412 -0.342
H18 0.613 1.998 -0.975
H19 0.742 1.215 0.610
H20 4.056 1.747 -0.499

Relaxed:
atom x y z
O1 -1.086 0.292 1.981
C2 -1.686 -0.652 1.534
O3 -2.075 -1.695 2.284
C4 -2.131 -0.792 0.104
C5 -1.343 0.137 -0.790
O6 -1.859 1.057 -1.378
C7 0.146 -0.131 -0.947
O8 0.466 -1.324 -0.265
C9 0.934 1.067 -0.430
C10 2.409 0.863 -0.607
O11 2.939 -0.186 -0.889
O12 3.108 1.986 -0.396
H13 -1.778 -1.512 3.184
H14 -3.184 -0.526 0.039
H15 -2.000 -1.828 -0.204
H16 0.326 -0.241 -2.022
H17 1.413 -1.454 -0.389
H18 0.626 1.975 -0.945
H19 0.734 1.207 0.633
H20 4.040 1.757 -0.498

COc1ccc(/C=C\C=N\C(N)=O)cc1:

Relaxed:
atom x y z
C1 1.708 -4.262 0.036
O2 2.596 -3.167 0.164
C3 2.043 -1.952 0.398
C4 0.677 -1.723 0.537
C5 0.218 -0.430 0.771
C6 1.095 0.650 0.862
C7 0.648 2.025 1.097
C8 -0.472 2.620 0.640
C9 -1.400 2.026 -0.300
N10 -2.515 2.601 -0.569
C11 -3.304 1.890 -1.533
N12 -4.368 2.637 -1.902
O13 -3.074 0.776 -1.958
C14 2.469 0.387 0.759
C15 2.941 -0.888 0.521
H16 2.328 -5.128 -0.168
H17 1.011 -4.109 -0.791
H18 1.148 -4.423 0.959
H19 -0.035 -2.531 0.479
H20 -0.842 -0.277 0.913
H21 1.311 2.627 1.709
H22 -0.699 3.632 0.947
H23 -1.131 1.099 -0.805
H24 -5.018 2.266 -2.566
H25 -4.503 3.539 -1.489
H26 3.173 1.204 0.856
H27 3.999 -1.089 0.429

0.168 eV higher:
atom x y z
C1 1.708 -4.262 0.036
O2 2.596 -3.167 0.164
C3 2.043 -1.952 0.398
C4 0.677 -1.723 0.537
C5 0.218 -0.430 0.771
C6 1.095 0.650 0.862
C7 0.648 2.025 1.097
C8 -0.472 2.620 0.640
C9 -1.400 2.026 -0.300
N10 -2.515 2.601 -0.569
C11 -3.304 1.890 -1.533
N12 -4.368 2.637 -1.902
O13 -3.074 0.776 -1.958
C14 2.469 0.387 0.759
C15 2.941 -0.888 0.521
H16 2.328 -5.128 -0.168
H17 1.011 -4.109 -0.791
H18 1.148 -4.423 0.959
H19 -0.035 -2.531 0.479
H20 -0.842 -0.277 0.913
H21 1.311 2.627 1.709
H22 -0.722 3.734 0.978
H23 -1.131 1.099 -0.805
H24 -5.018 2.266 -2.566
H25 -4.503 3.539 -1.489
H26 3.173 1.204 0.856
H27 3.999 -1.089 0.429

N#Cc1ccc(C[C@H](Cl)C(N)=O)cc1:

Relaxed:
atom x y z
N1 -4.456 -0.538 2.663
C2 -3.384 -0.501 2.227
C3 -2.056 -0.450 1.687
C4 -1.112 0.418 2.239
C5 0.168 0.463 1.709
C6 0.525 -0.347 0.630
C7 1.905 -0.268 0.037
C8 2.000 0.672 -1.167
Cl9 1.690 2.367 -0.675
C10 1.101 0.181 -2.300
N11 0.142 1.003 -2.757
O12 1.296 -0.943 -2.728
C13 -0.425 -1.218 0.093
C14 -1.709 -1.272 0.615
H15 -1.386 1.045 3.074
H16 0.899 1.136 2.134
H17 2.622 0.064 0.786
H18 2.213 -1.250 -0.322
H19 3.016 0.661 -1.552
H20 0.003 1.915 -2.364
H21 -0.457 0.667 -3.488
H22 -0.154 -1.853 -0.740
H23 -2.443 -1.948 0.200

3.924 eV higher:
atom x y z
N1 -4.439 -0.355 2.555
C2 -3.406 -0.530 2.171
C3 -2.065 -0.426 1.737
C4 -1.095 0.470 2.179
C5 0.095 0.388 1.719
C6 0.628 -0.413 0.702
C7 1.992 -0.329 0.039
C8 2.017 0.670 -1.083
Cl9 1.775 2.420 -0.552
C10 1.000 0.203 -2.212
N11 0.128 1.232 -2.740
O12 1.160 -0.892 -2.620
C13 -0.416 -1.293 0.020
C14 -1.646 -1.361 0.655
H15 -1.494 1.002 3.145
H16 1.016 1.137 2.016
H17 2.678 0.146 0.753
H18 2.179 -1.280 -0.363
H19 3.003 0.608 -1.602
H20 0.004 2.002 -2.356
H21 -0.485 0.791 -3.408
H22 -0.227 -1.818 -0.686
H23 -2.456 -2.017 0.317

C=C[C@H](F)N/C=C\CC(=O)O:

0.296 eV higher:
atom x y z
C1 0.944 0.747 -3.471
C2 0.973 -0.243 -2.588
C3 -0.221 -0.721 -1.757
F4 -1.350 0.041 -2.164
N5 0.065 -0.637 -0.404
C6 -0.780 -1.216 0.474
C7 -0.795 -1.091 1.808
C8 0.244 -0.263 2.533
C9 -0.008 1.217 2.244
O10 0.411 1.805 1.289
O11 -0.737 1.799 3.199
H12 -0.011 1.323 -3.644
H13 1.779 1.079 -3.973
H14 1.917 -0.778 -2.416
H15 -0.499 -1.760 -2.052
H16 0.472 0.258 -0.121
H17 -1.554 -1.860 -0.009
H18 -1.521 -1.616 2.397
H19 0.252 -0.462 3.576
H20 1.280 -0.478 2.131
H21 -0.872 2.711 2.893

Relaxed:
atom x y z
C1 0.937 0.764 -3.458
C2 0.974 -0.249 -2.597
C3 -0.204 -0.704 -1.794
F4 -1.328 0.060 -2.142
N5 0.068 -0.621 -0.412
C6 -0.818 -1.216 0.477
C7 -0.784 -1.075 1.808
C8 0.255 -0.243 2.519
C9 0.011 1.217 2.259
O10 0.403 1.815 1.285
O11 -0.740 1.801 3.207
H12 0.025 1.314 -3.630
H13 1.822 1.057 -4.001
H14 1.886 -0.804 -2.421
H15 -0.475 -1.734 -2.039
H16 0.470 0.258 -0.112
H17 -1.560 -1.856 0.018
H18 -1.528 -1.585 2.398
H19 0.228 -0.434 3.587
H20 1.250 -0.475 2.136
H21 -0.891 2.710 2.915